**Geometry, calculated (isolated molecules, Å, at the energy minimum)**

O=[N+]([O-])[C@@H]1C[C@@H](Cl)CO1, C4H6ClNO3

15
O=[N+]([O-])[C@@H]1C[C@@H](Cl)CO1
H 2.017 1.258 -0.349
N -1.705 -0.466 -0.835
H -0.499 -1.396 1.253
C 0.932 1.198 -0.308
Cl 1.648 0.767 2.309
O -2.063 0.694 -0.737
C 0.459 0.571 1.003
H -0.092 -1.636 -1.436
O 0.494 0.310 -1.352
C 0.231 -0.888 0.628
H 0.494 2.178 -0.476
H -0.457 1.037 1.351
O -2.433 -1.443 -0.888
H 1.173 -1.432 0.658
C -0.199 -0.750 -0.821

Rotational constants (GHz): 3.061, 0.828, 0.780

OCc1cc(CO)c(Br)o1, C6H7BrO3

17
OCc1cc(CO)c(Br)o1
H -2.643 -0.758 1.460
H -0.295 -1.224 2.918
H -0.521 -1.762 -0.531
C -0.247 1.282 0.591
H -1.921 0.448 2.525
C -0.806 0.058 0.763
O 0.527 1.339 -0.517
C 1.295 -0.093 -2.306
O -1.156 -1.489 2.586
H 2.878 0.856 -1.701
H 1.106 -1.087 -2.704
C 0.481 0.085 -1.079
O 2.690 -0.015 -2.060
Br -0.372 2.839 1.589
C -0.312 -0.724 -0.340
C -1.700 -0.394 1.864
H 0.995 0.640 -3.059

Rotational constants (GHz): 1.091, 0.638, 0.427

CC(C)(C)[C@@H]1C[C@@H](Cc2ccccc2)C(=O)O1, C15H20O2

37
CC(C)(C)[C@@H]1C[C@@H](Cc2ccccc2)C(=O)O1
C -1.863 1.555 -2.465
C -2.267 1.043 1.282
H -1.540 2.333 -3.141
H 1.780 -2.680 -0.379
H 2.794 1.458 0.292
C 2.830 0.609 -0.391
C 2.273 -1.792 -0.772
H -1.034 0.705 3.003
H 3.877 0.392 -0.601
C -2.241 0.312 -2.960
H 1.086 1.020 2.055
O -1.726 -1.824 2.342
C 2.815 -1.003 1.527
H 2.819 -0.177 2.238
H -3.130 0.584 1.765
H -2.300 2.113 1.487
O -0.005 -1.435 0.971
C -2.672 -0.677 -2.082
C -2.316 0.808 -0.204
C -0.984 -1.045 1.811
H -3.044 -1.205 -0.036
C -0.999 0.468 1.941
C 0.670 -0.297 0.385
H -1.613 2.770 -0.715
H 2.353 0.902 -1.328
H 0.228 -0.148 -0.604
H -2.979 -1.642 -2.460
C 0.320 0.886 1.294
H 3.853 -1.281 1.345
H 0.241 1.808 0.723
H 1.816 -1.543 -1.731
H -2.209 0.118 -4.023
H 3.323 -2.029 -0.947
H 2.310 -1.852 1.985
C 2.151 -0.623 0.205
C -2.712 -0.430 -0.714
C -1.903 1.799 -1.096

Rotational constants (GHz): 0.654, 0.394, 0.324

CC(C)(C)[C@@H]1C[C@H](Cc2ccccc2)C(=O)O1, C15H20O2

37
CC(C)(C)[C@@H]1C[C@H](Cc2ccccc2)C(=O)O1
O -2.389 -0.724 2.189
H -0.046 -1.197 -4.082
H -2.005 -2.920 0.688
H 0.239 2.919 2.218
H 1.891 2.598 2.756
C -0.501 -1.872 -2.098
H 1.437 0.232 2.611
H -1.938 0.401 -4.161
H 0.494 1.023 -1.022
H 1.828 -1.561 1.127
O -0.517 0.484 2.071
H -0.462 -3.429 0.011
H 1.604 3.657 1.372
H 0.821 2.737 -0.792
C 1.260 2.755 1.879
H -0.574 1.994 -0.007
C -2.626 -0.095 -2.187
C 0.464 1.835 -0.294
C 0.917 -1.009 0.908
H 3.412 1.096 1.373
H 2.873 0.521 -0.211
C -2.417 -0.872 -1.052
C -0.710 -1.098 -3.235
C -1.070 -2.558 0.259
H -3.460 0.591 -2.217
C 0.864 0.311 1.683
C 1.334 1.558 0.932
C 2.785 1.333 0.511
H -0.132 -2.411 2.183
C -1.344 -1.765 -0.991
C -1.772 -0.202 -3.279
C -1.227 -0.647 1.904
H 0.887 -0.818 -0.163
H -3.083 -0.784 -0.206
H 3.181 2.237 0.048
C -0.344 -1.747 1.341
H 0.326 -2.571 -2.069

Rotational constants (GHz): 0.662, 0.387, 0.320

c1nncc2cnncc12, C6H4N4

14
c1nncc2cnncc12
H 1.923 1.927 0.446
C 0.859 -1.617 -0.133
C 1.564 0.920 0.276
N -2.485 0.012 -0.239
C -0.184 -0.660 -0.106
C -1.565 -0.920 -0.274
C 0.183 0.660 0.106
C -0.859 1.617 0.132
N 2.485 -0.012 0.240
H -1.924 -1.927 -0.444
N 2.123 -1.312 0.030
H 0.646 -2.666 -0.295
N -2.123 1.313 -0.031
H -0.645 2.666 0.291

Rotational constants (GHz): 3.454, 1.243, 0.914

O=C(O)[C@@H]1CC[C@@](Cl)([N+](=O)[O-])[C@H]1C(=O)O, C7H8ClNO6

23
O=C(O)[C@@H]1CC[C@@](Cl)([N+](=O)[O-])[C@H]1C(=O)O
H 0.513 2.746 0.234
H 3.300 -2.372 0.685
H 2.448 0.865 -0.101
C -0.591 -0.435 0.353
H 1.333 1.120 -1.434
C 1.401 0.814 -0.393
H -0.553 -0.718 1.409
C -0.871 1.070 0.345
O 2.781 -1.880 0.036
H -3.455 -1.543 -0.517
C 1.683 -1.442 0.675
Cl -1.985 1.612 1.587
C 0.516 1.690 0.490
O 1.472 -1.662 1.840
O -1.914 2.616 -1.100
N -1.411 1.517 -1.017
C -1.615 -1.338 -0.289
O -1.213 0.747 -1.947
H 0.767 -1.118 -1.201
C 0.814 -0.616 -0.240
O -2.869 -0.899 -0.097
O -1.346 -2.361 -0.855
H 0.793 1.587 1.539

Rotational constants (GHz): 0.804, 0.449, 0.406